## Effects of one substituent (computed, gas phase)

### Length of the C=C bond

| substituent | molecule | length of the C=C bond (Å) |
| --- | --- | --- |
| chloro | O=C=C(CCl)C1CC1 | 1.320 |
| phenyl | O=C=C(Cc1ccccc1)C1CC1 | 1.315 |
| acetoxy | CC(=O)OCC(=C=O)C1CC1 | 1.321 |
| carbamoyl | NC(=O)CC(=C=O)C1CC1 | 1.318 |
| H | CC(=C=O)C1CC1 | 1.315 |
| methoxycarbonyl | COC(=O)CC(=C=O)C1CC1 | 1.316 |
| 2-thienyl | O=C=C(Cc1cccs1)C1CC1 | 1.316 |

### Length of the C=O bond

| substituent | molecule | length of the C=O bond (Å) |
| --- | --- | --- |
| 4-fluorophenyl | O=C(c1ccc(F)cc1)C1CC1 | 1.219 |
| trifluoromethoxy | O=C(OC(F)(F)F)C1CC1 | 1.193 |
| aminomethyl | NCC(=O)C1CC1 | 1.214 |
| trifluoromethyl | O=C(C1CC1)C(F)(F)F | 1.205 |
| cyclobutyl | O=C(C1CCC1)C1CC1 | 1.216 |
| allyl | C=CCC(=O)C1CC1 | 1.213 |
| dihydroxyboryl | O=C(B(O)O)C1CC1 | 1.229 |
| isopropenyl | C=C(C)C(=O)C1CC1 | 1.220 |